Isomers (computed, isolated molecules, 298.15 K)

C8H9N3O3 (±3 kJ/mol):

isomer	ΔH relative to the lowest isomer listed (kJ/mol)
NCNC(=O)c1cccc([N+](=O)[O-])c1	18
NCC(=O)Nc1cccc([N+](=O)[O-])c1	15
Nc1cccc(NC(=O)C[N+](=O)[O-])c1	11
NC(=O)CNc1cccc([N+](=O)[O-])c1	10
NC(=O)c1cccc(NC[N+](=O)[O-])c1	2
Nc1cccc(C(=O)NC[N+](=O)[O-])c1	0

C7H13FN2O2 (±0.9 kJ/mol):

isomer	ΔH relative to the lowest isomer listed (kJ/mol)
CN[C@H]1CCN(C(=O)O)C[C@H]1F	15
CN[C@H]1CCN(C(=O)O)C[C@@H]1F	0

C5H12OSi (±0.7 kJ/mol):

isomer	ΔH relative to the lowest isomer listed (kJ/mol)
COCC/C=C\[SiH3]	6
COCC/C=C/[SiH3]	0

C7H11FO (±0.8 kJ/mol):

isomer	ΔH relative to the lowest isomer listed (kJ/mol)
CC(C)[C@H](C=O)/C=C/F	5
CC(C)[C@H](C=O)/C=C\F	0

C7H10O3 (±0.8 kJ/mol):

isomer	ΔH relative to the lowest isomer listed (kJ/mol)
COC(=O)C/C=C\[C@H]1CO1	9
COC(=O)C/C=C/[C@H]1CO1	0

C8H13O3P (±0.9 kJ/mol):

isomer	ΔH relative to the lowest isomer listed (kJ/mol)
CC(=O)C(=O)/C=C\[C@H](O)P(C)C	0
CC(=O)C(=O)/C=C/[C@H](O)P(C)C	0

C6H7NO2S (±1.9 kJ/mol):

isomer	ΔH relative to the lowest isomer listed (kJ/mol)
O=N[C@H](CS)c1ccco1	196
O=N[C@H](CO)c1cccs1	163
C#C[C@H](C#N)CS(C)(=O)=O	148
C#CC[C@H](C#N)S(C)(=O)=O	145
N#CCC(=S)OC[C@H]1CO1	109
CC(=O)CC(=S)OCC#N	0

C13H14N2 (±1 kJ/mol):

isomer	ΔH relative to the lowest isomer listed (kJ/mol)
C=C[C@H](N/C=C/C#N)c1ccc(C)cc1	3
C=C[C@H](N/C=C\C#N)c1ccc(C)cc1	0